Bond dissociation enthalpy by substituent, calculated (isolated molecules, 298.15 K, machine-learned potential, ±1.9 kJ/mol)

substituent	molecule	product	bond dissociation enthalpy (kJ/mol)
dihydroxyboryl	COc1ccc([SiH2]CB(O)O)cc1	COc1ccc([SiH]CB(O)O)cc1 + [H]	381.3
H	COc1ccc([SiH2]C)cc1	COc1ccc([SiH]C)cc1 + [H]	382.7
nitro	COc1ccc([SiH2]C[N+](=O)[O-])cc1	COc1ccc([SiH]C[N+](=O)[O-])cc1 + [H]	383.8
difluoromethyl	COc1ccc([SiH2]CC(F)F)cc1	COc1ccc([SiH]CC(F)F)cc1 + [H]	385.2
4-chlorophenyl	COc1ccc([SiH2]Cc2ccc(Cl)cc2)cc1	COc1ccc([SiH]Cc2ccc(Cl)cc2)cc1 + [H]	385.9

substituent	molecule	product	bond dissociation enthalpy (kJ/mol)
ethynyl	C#CC(=O)CC(=O)O	C#CC(=O)CC([O])=O + [H]	463.3
2-oxopropyl	CC(=O)CC(=O)CC(=O)O	CC(=O)CC(=O)CC([O])=O + [H]	464.0
methoxy	COC(=O)CC(=O)O	COC(=O)CC([O])=O + [H]	465.2
formyl	O=CC(=O)CC(=O)O	[O]C(=O)CC(=O)C=O + [H]	467.0
cyano	N#CC(=O)CC(=O)O	N#CC(=O)CC([O])=O + [H]	470.0

substituent	molecule	product	bond dissociation enthalpy (kJ/mol)
formyl	NCCCC=O	NCC[CH]C=O + [H]	379.9
dimethylphosphino	CP(C)CCCN	CP(C)[CH]CCN + [H]	398.5
2-hydroxyethyl	NCCCCCO	NCC[CH]CCO + [H]	400.2
fluoro	NCCCF	NCC[CH]F + [H]	417.4
methylsulfonyl	CS(=O)(=O)CCCN	CS(=O)(=O)[CH]CCN + [H]	418.5